Vibrations, computed (gas phase, harmonic)

c1ccc2cc(COc3ccncc3)ccc2c1, C16H13NO

Frequencies (harmonic, cm-1): 22, 29, 52, 104, 152, 181, 215, 242, 296, 305, 390, 397, 401, 456, 479, 496, 522, 537, 545, 609, 626, 650, 674, 739, 745, 761, 779, 783, 812, 828, 834, 853, 869, 892, 904, 968, 970, 972, 988, 998, 1001, 1007, 1038, 1041, 1076, 1079, 1114, 1146, 1159, 1174, 1192, 1233, 1238, 1266, 1271, 1283, 1290, 1321, 1364, 1378, 1396, 1407, 1424, 1449, 1476, 1503, 1507, 1534, 1552, 1621, 1622, 1640, 1647, 1682, 3037, 3103, 3152, 3171, 3174, 3175, 3176, 3178, 3194, 3199, 3207, 3212, 3227
Zero-point energy: 156.4 kcal/mol
Entropy at 298.15 K (vibrations below 60 cm^-1 counted as 60): 486.6 J/(mol K)
Rotational constants (GHz): 0.980, 0.215, 0.206

CC(C)C[C@H](C)CCc1ccccc1, C14H22

Frequencies (harmonic, cm-1): 17, 36, 47, 79, 106, 133, 186, 200, 233, 239, 258, 291, 336, 348, 375, 408, 411, 445, 453, 484, 504, 585, 629, 710, 753, 772, 805, 828, 858, 864, 902, 919, 930, 933, 976, 981, 986, 993, 1003, 1018, 1030, 1043, 1051, 1089, 1108, 1142, 1155, 1172, 1193, 1198, 1204, 1214, 1231, 1250, 1293, 1318, 1329, 1344, 1354, 1366, 1375, 1381, 1399, 1405, 1408, 1413, 1421, 1480, 1485, 1486, 1493, 1499, 1502, 1506, 1510, 1510, 1517, 1533, 1632, 1654, 2997, 3012, 3022, 3023, 3025, 3028, 3032, 3040, 3052, 3059, 3090, 3094, 3097, 3099, 3107, 3112, 3112, 3166, 3168, 3184, 3193, 3206
Zero-point energy: 205.4 kcal/mol
Entropy at 298.15 K (vibrations below 60 cm^-1 counted as 60): 508.0 J/(mol K)
Rotational constants (GHz): 0.995, 0.405, 0.346

CC(C)c1cccc(CN(C)C)c1, C12H19N

Frequencies (harmonic, cm-1): 25, 41, 71, 82, 127, 186, 234, 248, 260, 269, 275, 305, 324, 337, 364, 385, 439, 468, 476, 565, 584, 644, 718, 734, 803, 871, 888, 919, 922, 933, 950, 974, 991, 1002, 1018, 1063, 1069, 1092, 1111, 1123, 1141, 1164, 1176, 1185, 1208, 1215, 1264, 1282, 1307, 1329, 1342, 1352, 1381, 1401, 1402, 1420, 1441, 1468, 1478, 1491, 1493, 1494, 1497, 1506, 1507, 1509, 1513, 1518, 1527, 1638, 1655, 2920, 2933, 2938, 3031, 3033, 3034, 3051, 3075, 3083, 3105, 3110, 3114, 3117, 3123, 3132, 3168, 3172, 3175, 3197
Zero-point energy: 179.7 kcal/mol
Entropy at 298.15 K (vibrations below 60 cm^-1 counted as 60): 486.5 J/(mol K)
Rotational constants (GHz): 1.154, 0.485, 0.399

CC(=O)[C@H]1CC[C@H](P(C)C)C1=O, C9H15O2P

Frequencies (harmonic, cm-1): 42, 50, 72, 101, 143, 156, 176, 188, 206, 226, 234, 276, 288, 311, 363, 455, 512, 550, 608, 658, 668, 698, 713, 731, 811, 829, 837, 876, 890, 917, 927, 968, 971, 1011, 1043, 1055, 1080, 1126, 1159, 1181, 1197, 1227, 1241, 1285, 1318, 1323, 1334, 1350, 1358, 1398, 1465, 1465, 1475, 1476, 1481, 1484, 1487, 1508, 1759, 1780, 3027, 3030, 3042, 3058, 3068, 3068, 3083, 3112, 3115, 3115, 3117, 3132, 3134, 3143, 3166
Zero-point energy: 141.4 kcal/mol
Entropy at 298.15 K (vibrations below 60 cm^-1 counted as 60): 488.0 J/(mol K)
Rotational constants (GHz): 1.671, 0.513, 0.431